Conformers, computed (isolated molecules, atoms numbered as in the SMILES, hydrogens last, machine-learned potential, ±0.1 kcal/mol)

**NS(=O)(=O)[C@@]12CCCN[C@@H]1C2**

conformer: shape | energy above the lowest (kcal/mol)
1: H12-N1-S2-O3 5°; N1-S2-C5-C6 -66° | 0.00
2: H12-N1-S2-O3 -8°; N1-S2-C5-C6 63° | 0.09
3: H12-N1-S2-O3 19°; N1-S2-C5-C6 -63° | 0.51
4: H12-N1-S2-O3 -14°; N1-S2-C5-C6 63° | 0.78
5: H12-N1-S2-O3 -175°; N1-S2-C5-C6 -70° | 1.10

**NS(=O)(=O)[C@@]12CCCN[C@@H]1OC[C@@H]2CO**

1: H16-N1-S2-O3 -157°; N1-S2-C5-C6 169°; C12-C13-C14-O15 -44°; C13-C14-O15-H31 -29°; S2 on C5 equatorial; C13 on C5 axial; O11 on C10 equatorial; hydrogen bond O15-H···N9 1.88 Å | 0.00
2: H16-N1-S2-O3 -33°; N1-S2-C5-C6 -64°; C12-C13-C14-O15 59°; C13-C14-O15-H31 174°; S2 on C5 axial; C13 on C5 equatorial; O11 on C10 axial | 0.56
3: H16-N1-S2-O3 -34°; N1-S2-C5-C6 -63°; C12-C13-C14-O15 -50°; C13-C14-O15-H31 -175°; S2 on C5 axial; C13 on C5 equatorial; O11 on C10 axial | 1.08
4: H16-N1-S2-O3 48°; N1-S2-C5-C6 -57°; C12-C13-C14-O15 58°; C13-C14-O15-H31 75°; S2 on C5 axial; C13 on C5 equatorial; O11 on C10 axial | 1.36
5: H16-N1-S2-O3 53°; N1-S2-C5-C6 -57°; C12-C13-C14-O15 58°; C13-C14-O15-H31 174°; S2 on C5 axial; C13 on C5 equatorial; O11 on C10 axial | 1.43

**NS(=O)(=O)[C@@]12CCCN[C@@H]1OC[C@H]2CO**

1: H16-N1-S2-O3 176°; N1-S2-C5-C6 -53°; C12-C13-C14-O15 52°; C13-C14-O15-H31 84°; S2 on C5 axial; C13 on C5 equatorial; O11 on C10 axial; hydrogen bond O15-H···O4 1.94 Å | 0.00
2: H16-N1-S2-O3 99°; N1-S2-C5-C6 71°; C12-C13-C14-O15 -175°; C13-C14-O15-H31 -95°; S2 on C5 axial; C13 on C5 equatorial; O11 on C10 axial; hydrogen bond N1-H···O15 2.07 Å; hydrogen bond O15-H···O3 1.96 Å | 0.85
3: H16-N1-S2-O3 -4°; N1-S2-C5-C6 -62°; C12-C13-C14-O15 -176°; C13-C14-O15-H31 -83°; hydrogen bond O15-H···O4 2.02 Å | 1.58
4: H16-N1-S2-O3 -164°; N1-S2-C5-C6 -56°; C12-C13-C14-O15 -63°; C13-C14-O15-H31 -176°; S2 on C5 axial; C13 on C5 equatorial; O11 on C10 axial | 2.01
5: H16-N1-S2-O3 1°; N1-S2-C5-C6 70°; C12-C13-C14-O15 55°; C13-C14-O15-H31 82°; S2 on C5 axial; C13 on C5 equatorial; O11 on C10 axial; hydrogen bond O15-H···O3 1.96 Å | 2.28

**NS(=O)(=O)[C@@]12CCCN[C@H]1OC[C@@H]2CO**

1: H16-N1-S2-O3 92°; N1-S2-C5-C6 171°; C12-C13-C14-O15 -56°; C13-C14-O15-H31 174°; S2 on C5 axial; C13 on C5 equatorial; O11 on C10 equatorial; hydrogen bond N9-H···O3 2.13 Å | 0.00
2: H16-N1-S2-O3 100°; N1-S2-C5-C6 169°; C12-C13-C14-O15 62°; C13-C14-O15-H31 -179°; S2 on C5 axial; C13 on C5 equatorial; O11 on C10 equatorial; hydrogen bond N9-H···O3 2.12 Å | 0.56
3: H16-N1-S2-O3 -30°; N1-S2-C5-C6 171°; C12-C13-C14-O15 175°; C13-C14-O15-H31 -53°; S2 on C5 axial; C13 on C5 equatorial; O11 on C10 equatorial; hydrogen bond N9-H···O3 2.14 Å | 0.62
4: H16-N1-S2-O3 -68°; N1-S2-C5-C6 -114°; C12-C13-C14-O15 173°; C13-C14-O15-H31 -60°; S2 on C5 axial; C13 on C5 equatorial; O11 on C10 equatorial; hydrogen bond N1-H···N9 2.16 Å | 1.12
5: H16-N1-S2-O3 -154°; N1-S2-C5-C6 169°; C12-C13-C14-O15 65°; C13-C14-O15-H31 -72°; S2 on C5 axial; C13 on C5 equatorial; O11 on C10 equatorial; hydrogen bond N9-H···O4 2.12 Å | 1.50